# Calculated enthalpies of isomers of C12H25N2OP (gas phase, 298.15 K, machine-learned potential, ±3 kJ/mol)

isomer                                   ΔH relative to the lowest isomer listed (kJ/mol)
CC(=O)N[C@@]1(P(C)C)C[C@H](C(C)(C)C)CN1  0
CP(C)[C@@]12CCCC[C@@H]1CN[C@H](O)NCC2    85
CP(C)[C@@]12CCN[C@@H]1CN[C@@H](CCO)CC2   115